**Calculated isomers (isolated molecules, 298.15 K)**

C9H13NOS (±0.9 kJ/mol):

isomer	ΔH relative to the lowest isomer listed (kJ/mol)
CO/C=C\N(C)Cc1cccs1	1
CO/C=C/N(C)Cc1cccs1	0

C8H11Cl (±0.8 kJ/mol):

isomer	ΔH relative to the lowest isomer listed (kJ/mol)
C=C(C)C(=C)/C=C/CCl	0
C=C(C)C(=C)/C=C\CCl	1

C9H14O4 (±2 kJ/mol):

isomer	ΔH relative to the lowest isomer listed (kJ/mol)
C#COCCC1(OC)COCOC1	500
CC(=O)CC(=O)C[C@H](O)CC(C)=O	126
CC(=O)CCC(=O)O[C@H](C)CC=O	106
COC(=O)C(=O)CC(=O)C(C)(C)C	138
C=C[C@H](O/C=C/COC)C(=O)OC	342
CC(=O)C[C@H](C[C@@H]1CO1)OC(C)=O	202
CC(=O)O[C@H]1CCC[C@@H](C(=O)O)C1	0
COC[C@H]1CC[C@H](CC(=O)O)C1=O	112

C5H12N2O (±0.8 kJ/mol):

isomer	ΔH relative to the lowest isomer listed (kJ/mol)
NCC[C@H](N)[C@@H]1CO1	1
NCC[C@H](N)[C@H]1CO1	0

C6H4F3N3O3 (±3 kJ/mol):

isomer	ΔH relative to the lowest isomer listed (kJ/mol)
O=Cc1cc(NO)c(OC(F)(F)F)nn1	150
O=Cc1cn(C(=O)OCC(F)(F)F)nn1	0

C6H7ClO (±0.8 kJ/mol):

isomer	ΔH relative to the lowest isomer listed (kJ/mol)
C#CC[C@H](Cl)[C@H]1CO1	0
C#CC[C@H](Cl)[C@@H]1CO1	1

C13H20BrFN4OSi (±1.3 kJ/mol):

isomer	ΔH relative to the lowest isomer listed (kJ/mol)
C=CN(C(=O)N1C[C@H](Br)C[C@H]1[Si](C)(C)CF)c1cnc[nH]1	0
C=CN(C(=O)N1C[C@H](Br)C[C@@H]1[Si](C)(C)CF)c1cnc[nH]1	22

C7H10S (±0.8 kJ/mol):

isomer	ΔH relative to the lowest isomer listed (kJ/mol)
C#C[C@H]1CC[C@@H](S)C1	1
C#C[C@H]1CC[C@H](S)C1	0